**Electron affinities of radicals, calculated (isolated molecules, 298.15 K, from a machine-learned potential, ±2 kJ/mol)**

radical	anion	electron affinity (kJ/mol)
O=C=C([CH]C(=O)O)CCCO	O=C=C([CH-]C(=O)O)CCCO	193.1
C=C[CH]S(=O)(=O)NCC(F)(F)F	C=C[CH-]S(=O)(=O)NCC(F)(F)F	226.9
[O]CCCC(=C=O)CC(=O)O	O=C=C(CCC[O-])CC(=O)O	239.0
C=CCS(=O)(=O)[N]CC(F)(F)F	C=CCS(=O)(=O)[N-]CC(F)(F)F	338.1